# Conformers, calculated (gas phase, atoms numbered as in the SMILES, hydrogens last, machine-learned potential, ±0.4 kJ/mol)

## COc1ccc2cc(-c3ccccc3)oc2c1

| conformer | shape | ΔE (kJ/mol) |
| --- | --- | --- |
| 1 | C1-O2-C3-C4 -179°; C7-C8-C9-C10 3° | 0.0 |
| 2 | C1-O2-C3-C4 0°; C7-C8-C9-C10 0° | 2.9 |

## COc1ccc2cc(Br)oc2c1

| conformer | shape | ΔE (kJ/mol) |
| --- | --- | --- |
| 1 | C1-O2-C3-C4 180° | 0.0 |
| 2 | C1-O2-C3-C4 0° | 3.0 |

## COc1ccc2cc(C(=O)O)oc2c1

| conformer | shape | ΔE (kJ/mol) |
| --- | --- | --- |
| 1 | C1-O2-C3-C4 -180°; C7-C8-C9-O10 179°; C8-C9-O11-H21 180° | 0.0 |
| 2 | C1-O2-C3-C4 179°; C7-C8-C9-O10 0°; C8-C9-O11-H21 180° | 0.2 |
| 3 | C1-O2-C3-C4 0°; C7-C8-C9-O10 0°; C8-C9-O11-H21 180° | 4.4 |
| 4 | C1-O2-C3-C4 -1°; C7-C8-C9-O10 -180°; C8-C9-O11-H21 -180° | 4.7 |
| 5 | C1-O2-C3-C4 -180°; C7-C8-C9-O10 0°; C8-C9-O11-H21 0° | 6.9 |